Deprotonation enthalpies, calculated (isolated molecules, 298.15 K, from a machine-learned potential, ±3 kJ/mol):

O=C(O)CNS(=O)(=O)c1cccc(Cl)c1

ion formed: atom, deprotonation enthalpy (kJ/mol)
O=C([O-])CNS(=O)(=O)c1cccc(Cl)c1: O, 1343
O=C(O)C[N-]S(=O)(=O)c1cccc(Cl)c1: N, 1351
O=C(O)[CH-]NS(=O)(=O)c1cccc(Cl)c1: C, 1440

O=C(O)CNS(=O)(=O)c1cccc(S)c1

O=C([O-])CNS(=O)(=O)c1cccc(S)c1: O, 1339
O=C(O)CNS(=O)(=O)c1cccc([S-])c1: S, 1342
O=C(O)C[N-]S(=O)(=O)c1cccc(S)c1: N, 1361
O=C(O)[CH-]NS(=O)(=O)c1cccc(S)c1: C, 1440

O=C(O)CNS(=O)(=O)c1cccc([N+](=O)[O-])c1

O=C([O-])CNS(=O)(=O)c1cccc([N+](=O)[O-])c1: O, 1327
O=C(O)C[N-]S(=O)(=O)c1cccc([N+](=O)[O-])c1: N, 1333
O=C(O)[CH-]NS(=O)(=O)c1cccc([N+](=O)[O-])c1: C, 1417

O=C(O)CNS(=O)(=O)c1ccccc1

O=C([O-])CNS(=O)(=O)c1ccccc1: O, 1359
O=C(O)C[N-]S(=O)(=O)c1ccccc1: N, 1370
O=C(O)[CH-]NS(=O)(=O)c1ccccc1: C, 1459

O=C(O)c1cccc(S(=O)(=O)NCC(F)(F)F)c1

O=C([O-])c1cccc(S(=O)(=O)NCC(F)(F)F)c1: O, 1371
O=C(O)c1cccc(S(=O)(=O)[N-]CC(F)(F)F)c1: N, 1377

O=C(O)c1cccc(S(=O)(=O)NCCO)c1

O=C([O-])c1cccc(S(=O)(=O)NCCO)c1: O, 1374
O=C(O)c1cccc(S(=O)(=O)[N-]CCO)c1: N, 1392

O=C(O)c1cccc(S(=O)(=O)NCCl)c1

O=C(O)c1cccc(S(=O)(=O)[N-]CCl)c1: N, 1369
O=C([O-])c1cccc(S(=O)(=O)NCCl)c1: O, 1384

O=C(O)c1cccc(S(=O)(=O)NCF)c1

O=C([O-])c1cccc(S(=O)(=O)NCF)c1: O, 1386
O=C(O)c1cccc(S(=O)(=O)[N-]CF)c1: N, 1388